# Bond strengths, calculated (gas phase, 298.15 K, ±2 kJ/mol)

## CC(=O)NC(N)C(=O)OCN

bond	radicals formed	bond dissociation enthalpy (kJ/mol)
N-H	CC(=O)[N]C(N)C(=O)OCN + hydrogen atom ([H])	457
N-H	CC(=O)NC(N)C(=O)OC[NH] + hydrogen atom ([H])	434
N-H	CC(=O)NC([NH])C(=O)OCN + hydrogen atom ([H])	427
C-O	CC(=O)NC(N)[C]=O + NC[O]	423
C-H	[CH2]C(=O)NC(N)C(=O)OCN + hydrogen atom ([H])	417
C-H	CC(=O)NC(N)C(=O)O[CH]N + hydrogen atom ([H])	408
C-N	acetyl radical (C[C]=O) + [NH]C(N)C(=O)OCN	407
C-N	[CH2]OC(=O)C(N)NC(C)=O + amino radical ([NH2])	383
C-O	CC(=O)NC(N)C([O])=O + [CH2]N	373
C-C	methyl radical ([CH3]) + NCOC(=O)C(N)N[C]=O	373
C-C	CC(=O)N[CH]N + NCO[C]=O	357
C-H	CC(=O)N[C](N)C(=O)OCN + hydrogen atom ([H])	351
C-N	CC([NH])=O + N[CH]C(=O)OCN	325
C-N	CC(=O)N[CH]C(=O)OCN + amino radical ([NH2])	305

## CS(=O)(=O)c1ccc(C=O)s1

bond	radicals formed	bond dissociation enthalpy (kJ/mol)
C-H	CS(=O)(=O)c1[c]cc(C=O)s1 + hydrogen atom ([H])	492
C-H	CS(=O)(=O)c1c[c]c(C=O)s1 + hydrogen atom ([H])	487
C-H	[CH2]S(=O)(=O)c1ccc(C=O)s1 + hydrogen atom ([H])	435
C-C	CS(=O)(=O)c1cc[c]s1 + formyl radical ([CH]=O)	429
C-H	CS(=O)(=O)c1ccc([C]=O)s1 + hydrogen atom ([H])	379
C-S	C[S](=O)=O + O=Cc1cc[c]s1	352
C-S	methyl radical ([CH3]) + O=Cc1ccc([S](=O)=O)s1	305

## CC(=O)c1cccc(NCO)c1

bond	radicals formed	bond dissociation enthalpy (kJ/mol)
C-H	CC(=O)c1cc[c]c(NCO)c1 + hydrogen atom ([H])	474
C-H	CC(=O)c1[c]c(NCO)ccc1 + hydrogen atom ([H])	473
C-H	CC(=O)c1[c]ccc(NCO)c1 + hydrogen atom ([H])	473
C-H	CC(=O)c1c[c]cc(NCO)c1 + hydrogen atom ([H])	472
O-H	CC(=O)c1cccc(NC[O])c1 + hydrogen atom ([H])	447
C-N	CC(=O)c1c[c]ccc1 + [NH]CO	426
C-C	acetyl radical (C[C]=O) + OCNc1c[c]ccc1	411
C-H	[CH2]C(=O)c1cccc(NCO)c1 + hydrogen atom ([H])	405
C-H	CC(=O)c1cccc(N[CH]O)c1 + hydrogen atom ([H])	394
N-H	CC(=O)c1cccc([N]CO)c1 + hydrogen atom ([H])	379
C-O	[CH2]Nc1cccc(C(C)=O)c1 + hydroxyl radical ([OH])	377
C-C	methyl radical ([CH3]) + O=[C]c1cccc(NCO)c1	357
C-N	CC(=O)c1cccc([NH])c1 + [CH2]O	316

## CN(C)C1C=CC(F)C=C1

bond	radicals formed	bond dissociation enthalpy (kJ/mol)
C-H	CN(C)C1[C]=CC(F)C=C1 + hydrogen atom ([H])	466
C-H	CN(C)C1C=[C]C(F)C=C1 + hydrogen atom ([H])	462
C-H	[CH2]N(C)C1C=CC(F)C=C1 + hydrogen atom ([H])	382
C-F	CN(C)C1C=C[CH]C=C1 + fluorine atom ([F])	372
C-N	methyl radical ([CH3]) + C[N]C1C=CC(F)C=C1	335
C-H	CN(C)C1C=C[C](F)C=C1 + hydrogen atom ([H])	315
C-H	CN(C)[C]1C=CC(F)C=C1 + hydrogen atom ([H])	291
C-N	C[N]C + FC1C=C[CH]C=C1	229

## C=CN1CCC(C(F)(F)F)CC1

bond	radicals formed	bond dissociation enthalpy (kJ/mol)
C-F	C=CN1CCC([C](F)F)CC1 + fluorine atom ([F])	535
C-H	[CH]=CN1CCC(C(F)(F)F)CC1 + hydrogen atom ([H])	475
C-H	C=[C]N1CCC(C(F)(F)F)CC1 + hydrogen atom ([H])	449
C-H	C=CN1C[CH]C(C(F)(F)F)CC1 + hydrogen atom ([H])	423
C-C	C=CN1CC[CH]CC1 + F[C](F)F	423
C-H	C=CN1CC[C](C(F)(F)F)CC1 + hydrogen atom ([H])	419
C-N	vinyl radical ([CH]=C) + FC(F)(F)C1CC[N]CC1	408
C-H	C=CN1[CH]CC(C(F)(F)F)CC1 + hydrogen atom ([H])	382

## NCCCCCOS(=O)(=O)O

bond	radicals formed	bond dissociation enthalpy (kJ/mol)
O-H	NCCCCCOS([O])(=O)=O + hydrogen atom ([H])	479
N-H	[NH]CCCCCOS(=O)(=O)O + hydrogen atom ([H])	418
O-S	NCCCCCO[S](=O)=O + hydroxyl radical ([OH])	414
C-C	[CH2]CCCN + [CH2]OS(=O)(=O)O	412
C-O	[CH2]CCCCN + [O]S(=O)(=O)O	407
C-C	[CH2]CCN + [CH2]COS(=O)(=O)O	403
C-C	[CH2]CN + [CH2]CCOS(=O)(=O)O	399
C-H	NCCC[CH]COS(=O)(=O)O + hydrogen atom ([H])	397
C-H	NC[CH]CCCOS(=O)(=O)O + hydrogen atom ([H])	392
C-H	NCCCC[CH]OS(=O)(=O)O + hydrogen atom ([H])	390
C-H	NCC[CH]CCOS(=O)(=O)O + hydrogen atom ([H])	386
C-H	N[CH]CCCCOS(=O)(=O)O + hydrogen atom ([H])	384
C-N	amino radical ([NH2]) + [CH2]CCCCOS(=O)(=O)O	381
O-S	NCCCCC[O] + O=[S](=O)O	381
C-C	[CH2]N + [CH2]CCCOS(=O)(=O)O	368

## FC(F)(F)c1cc(Cc2ccccc2)[nH]n1

bond	radicals formed	bond dissociation enthalpy (kJ/mol)
C-H	FC(F)(F)c1[c]c(Cc2ccccc2)[nH]n1 + hydrogen atom ([H])	509
C-F	fluorine atom ([F]) + F[C](F)c1cc(Cc2ccccc2)[nH]n1	508
C-C	F[C](F)F + [c]1cc(Cc2ccccc2)[nH]n1	477
C-H	FC(F)(F)c1cc(Cc2cc[c]cc2)[nH]n1 + hydrogen atom ([H])	474
C-H	FC(F)(F)c1cc(Cc2c[c]ccc2)[nH]n1 + hydrogen atom ([H])	472
C-H	FC(F)(F)c1cc(Cc2[c]cccc2)[nH]n1 + hydrogen atom ([H])	472
N-H	FC(F)(F)C1=N[N]C(Cc2ccccc2)=C1 + hydrogen atom ([H])	453
C-C	FC(F)(F)c1c[c][nH]n1 + benzyl radical ([CH2]c1ccccc1)	419
C-C	[CH2]c1cc(C(F)(F)F)n[nH]1 + phenyl radical ([c]1ccccc1)	384
C-H	FC(F)(F)c1cc([CH]c2ccccc2)[nH]n1 + hydrogen atom ([H])	347

## CS(=O)(=O)C(Br)CO

bond	radicals formed	bond dissociation enthalpy (kJ/mol)
O-H	CS(=O)(=O)C(Br)C[O] + hydrogen atom ([H])	452
C-H	[CH2]S(=O)(=O)C(Br)CO + hydrogen atom ([H])	439
C-H	CS(=O)(=O)[C](Br)CO + hydrogen atom ([H])	412
C-O	[CH2]C(Br)S(C)(=O)=O + hydroxyl radical ([OH])	394
C-H	CS(=O)(=O)C(Br)[CH]O + hydrogen atom ([H])	379
C-C	CS(=O)(=O)[CH]Br + [CH2]O	368
C-S	methyl radical ([CH3]) + O=[S](=O)C(Br)CO	307
C-S	C[S](=O)=O + OC[CH]Br	287
C-Br	CS(=O)(=O)[CH]CO + bromine atom ([Br])	284